Bonds broken and formed, calculated (gas phase, 298.15 K, bond dissociation enthalpies in kJ/mol, from a machine-learned potential, ±3 kJ/mol)

CCc1ccc(C(C)(C)C)cc1S + chloromethane, CCl -> methanethiol, CS + CCc1ccc(C(C)(C)C)cc1Cl; broken S-C in CCc1ccc(C(C)(C)C)cc1S 366.2, C-Cl in chloromethane, CCl 349.7; formed S-C in methanethiol, CS 311.1, C-Cl in CCc1ccc(C(C)(C)C)cc1Cl 407.6; ΔH 715.9 - 718.7 = -2.8 kJ/mol